Computed conformers of S=C(Cc1ccncc1)c1ccncc1 (isolated molecules, atoms numbered as in the SMILES, hydrogens last, from a machine-learned potential, ±0.004 eV)

conformer: shape | relative energy (eV)
1: S1-C2-C3-C4 -100°; C2-C3-C4-C5 -136°; S1-C2-C10-C11 167° | 0.000
2: S1-C2-C3-C4 -118°; C2-C3-C4-C5 -130°; S1-C2-C10-C11 25° | 0.003
3: S1-C2-C3-C4 -107°; C2-C3-C4-C5 74°; S1-C2-C10-C11 -147° | 0.008
4: S1-C2-C3-C4 -9°; C2-C3-C4-C5 -86°; S1-C2-C10-C11 18° | 0.039